Calculated proton affinities of COC(=O)c1ccc(O)cc1 (gas phase, 298.15 K, machine-learned potential, ±0.02 eV):

ion formed: atom | proton affinity (eV)
COC(=[OH+])c1ccc(O)cc1: O | 8.926
COC(=O)c1ccc([OH2+])cc1: O | 7.557